Enthalpies of homolysis (computed, isolated molecules, 298.15 K, ±2 kJ/mol)

**CN1CCC(C(=O)O)CC1=O**

bond	radicals formed	enthalpy of homolysis (kJ/mol)
O-H	CN1CCC(C([O])=O)CC1=O + [H] (hydrogen atom)	461
C-O	CN1CCC([C]=O)CC1=O + [OH] (hydroxyl radical)	459
C-H	CN1C[CH]C(C(=O)O)CC1=O + [H] (hydrogen atom)	419
C-H	CN1CCC(C(=O)O)[CH]C1=O + [H] (hydrogen atom)	396
C-H	[CH2]N1CCC(C(=O)O)CC1=O + [H] (hydrogen atom)	393
C-N	[CH3] (methyl radical) + O=C1CC(C(=O)O)CC[N]1	387
C-H	CN1[CH]CC(C(=O)O)CC1=O + [H] (hydrogen atom)	381
C-C	CN1CC[CH]CC1=O + O=[C]O	381
C-H	CN1CC[C](C(=O)O)CC1=O + [H] (hydrogen atom)	379

**COC(=O)CC(=O)OC**

bond	radicals formed	enthalpy of homolysis (kJ/mol)
C-O	C[O] (methoxy radical) + COC(=O)C[C]=O	420
C-H	[CH2]OC(=O)CC(=O)OC + [H] (hydrogen atom)	418
C-H	COC(=O)[CH]C(=O)OC + [H] (hydrogen atom)	404
C-O	[CH3] (methyl radical) + COC(=O)CC([O])=O	372
C-C	CO[C]=O + [CH2]C(=O)OC	365

**CC(=O)NCC=COS(=O)(=O)O**

bond	radicals formed	enthalpy of homolysis (kJ/mol)
O-H	CC(=O)NCC=COS([O])(=O)=O + [H] (hydrogen atom)	498
C-H	CC(=O)NC[C]=COS(=O)(=O)O + [H] (hydrogen atom)	466
C-H	CC(=O)NCC=[C]OS(=O)(=O)O + [H] (hydrogen atom)	466
N-H	CC(=O)[N]CC=COS(=O)(=O)O + [H] (hydrogen atom)	462
C-O	[CH]=CCNC(C)=O + [O]S(=O)(=O)O	457
C-C	[CH2]NC(C)=O + [CH]=COS(=O)(=O)O	445
C-N	C[C]=O (acetyl radical) + [NH]CC=COS(=O)(=O)O	442
O-S	CC(=O)NCC=CO[S](=O)=O + [OH] (hydroxyl radical)	420
C-H	[CH2]C(=O)NCC=COS(=O)(=O)O + [H] (hydrogen atom)	415
C-C	[CH3] (methyl radical) + O=[C]NCC=COS(=O)(=O)O	386
C-H	CC(=O)N[CH]C=COS(=O)(=O)O + [H] (hydrogen atom)	375
C-N	CC([NH])=O + [CH2]C=COS(=O)(=O)O	372
O-S	CC(=O)NCC=C[O] + O=[S](=O)O	273

**C#Cc1c(C=O)cccc1NC(C)=O**

bond	radicals formed	enthalpy of homolysis (kJ/mol)
C-C	[C]#C + CC(=O)Nc1[c]c(C=O)ccc1	593
C-H	[C]#Cc1c(C=O)cccc1NC(C)=O + [H] (hydrogen atom)	533
C-H	C#Cc1c(C=O)[c]ccc1NC(C)=O + [H] (hydrogen atom)	483
C-H	C#Cc1c(NC(C)=O)[c]ccc1C=O + [H] (hydrogen atom)	474
C-N	C#Cc1[c]cccc1C=O + CC([NH])=O	473
C-H	C#Cc1c(C=O)c[c]cc1NC(C)=O + [H] (hydrogen atom)	472
N-H	C#Cc1c(C=O)cccc1[N]C(C)=O + [H] (hydrogen atom)	417
C-C	C#Cc1[c]cccc1NC(C)=O + [CH]=O (formyl radical)	414
C-H	C#Cc1c(C=O)cccc1NC([CH2])=O + [H] (hydrogen atom)	410
C-H	C#Cc1c([C]=O)cccc1NC(C)=O + [H] (hydrogen atom)	381
C-C	C#Cc1c(C=O)cccc1N[C]=O + [CH3] (methyl radical)	371
C-N	C#Cc1c([NH])cccc1C=O + C[C]=O (acetyl radical)	351

**COc1cc(NC(C)=O)on1**

bond	radicals formed	enthalpy of homolysis (kJ/mol)
C-H	COc1[c]c(NC(C)=O)on1 + [H] (hydrogen atom)	517
C-N	COc1c[c]on1 + CC([NH])=O	492
C-O	C[O] (methoxy radical) + CC(=O)Nc1c[c]no1	451
C-H	[CH2]Oc1cc(NC(C)=O)on1 + [H] (hydrogen atom)	417
C-H	[CH2]C(=O)Nc1cc(OC)no1 + [H] (hydrogen atom)	410
N-H	COc1cc([N]C(C)=O)on1 + [H] (hydrogen atom)	396
C-C	COc1cc(N[C]=O)on1 + [CH3] (methyl radical)	377
C-N	COc1cc([NH])on1 + C[C]=O (acetyl radical)	331
C-O	[CH3] (methyl radical) + CC(=O)Nc1cc([O])no1	293

**CCC(Br)C1CO1**

bond	radicals formed	enthalpy of homolysis (kJ/mol)
C-H	CCC(Br)C1[CH]O1 + [H] (hydrogen atom)	437
C-H	[CH2]CC(Br)C1CO1 + [H] (hydrogen atom)	428
C-H	CCC(Br)[C]1CO1 + [H] (hydrogen atom)	424
C-H	C[CH]C(Br)C1CO1 + [H] (hydrogen atom)	407
C-H	CC[C](Br)C1CO1 + [H] (hydrogen atom)	405
C-C	CC[CH]Br + [CH]1CO1	401
C-C	[CH3] (methyl radical) + [CH2]C(Br)C1CO1	374
C-C	[CH2]C (ethyl radical) + Br[CH]C1CO1	369
C-Br	CC[CH]C1CO1 + [Br] (bromine atom)	291